Calculated bond dissociation enthalpy by substituent (isolated molecules, 298.15 K, from a machine-learned potential, ±0.6 kcal/mol)

substituent: molecule; product; bond dissociation enthalpy (kcal/mol)
- vinyl: C=CCc1cccc(C(C)(C)C)c1; C=CCc1cc[c]c(C(C)(C)C)c1 + [H]; 111.5
- hydroxy: CC(C)(C)c1cccc(CO)c1; CC(C)(C)c1[c]ccc(CO)c1 + [H]; 111.5
- ethyl: CCCc1cccc(C(C)(C)C)c1; CCCc1cc[c]c(C(C)(C)C)c1 + [H]; 111.5
- carboxymethyl: CC(C)(C)c1cccc(CCC(=O)O)c1; CC(C)(C)c1[c]ccc(CCC(=O)O)c1 + [H]; 111.5
- methoxymethyl: COCCc1cccc(C(C)(C)C)c1; COCCc1cc[c]c(C(C)(C)C)c1 + [H]; 111.5
- 2-thienyl: CC(C)(C)c1cccc(Cc2cccs2)c1; CC(C)(C)c1[c]ccc(Cc2cccs2)c1 + [H]; 111.5
- H: Cc1cccc(C(C)(C)C)c1; Cc1cc[c]c(C(C)(C)C)c1 + [H]; 111.6
- phenyl: CC(C)(C)c1cccc(Cc2ccccc2)c1; CC(C)(C)c1[c]ccc(Cc2ccccc2)c1 + [H]; 111.6
- trifluoromethoxy: CC(C)(C)c1cccc(COC(F)(F)F)c1; CC(C)(C)c1[c]ccc(COC(F)(F)F)c1 + [H]; 111.6
- formyl: CC(C)(C)c1cccc(CC=O)c1; CC(C)(C)c1[c]ccc(CC=O)c1 + [H]; 111.6
- difluoromethyl: CC(C)(C)c1cccc(CC(F)F)c1; CC(C)(C)c1[c]ccc(CC(F)F)c1 + [H]; 111.7